## Conformers (calculated, gas phase, atoms numbered as in the SMILES, hydrogens last, ±0.1 kcal/mol)

### CC(=O)C[C@H](O)CCl

| conformer | shape | ΔE (kcal/mol) |
| --- | --- | --- |
| 1 | C1-C2-C4-C5 -172°; C2-C4-C5-O6 -62°; C4-C5-O6-H15 62°; C4-C5-C7-Cl8 -64°; hydrogen bond O6-H···O3 2.05 Å | 0.00 |
| 2 | C1-C2-C4-C5 162°; C2-C4-C5-O6 61°; C4-C5-O6-H15 -54°; C4-C5-C7-Cl8 -61°; hydrogen bond O6-H···O3 2.01 Å | 0.14 |
| 3 | C1-C2-C4-C5 -174°; C2-C4-C5-O6 -62°; C4-C5-O6-H15 61°; C4-C5-C7-Cl8 56°; hydrogen bond O6-H···O3 2.07 Å | 1.15 |
| 4 | C1-C2-C4-C5 -179°; C2-C4-C5-O6 -168°; C4-C5-O6-H15 -73°; C4-C5-C7-Cl8 63° | 1.22 |
| 5 | C1-C2-C4-C5 176°; C2-C4-C5-O6 -168°; C4-C5-O6-H15 -175°; C4-C5-C7-Cl8 178° | 1.40 |

### CC(=O)C[C@H](O)CF

| conformer | shape | ΔE (kcal/mol) |
| --- | --- | --- |
| 1 | C1-C2-C4-C5 163°; C2-C4-C5-O6 59°; C4-C5-O6-H15 -53°; C4-C5-C7-F8 -55°; hydrogen bond O6-H···O3 2.01 Å | 0.00 |
| 2 | C1-C2-C4-C5 -175°; C2-C4-C5-O6 -61°; C4-C5-O6-H15 62°; C4-C5-C7-F8 51°; hydrogen bond O6-H···O3 2.08 Å | 0.32 |
| 3 | C1-C2-C4-C5 176°; C2-C4-C5-O6 -167°; C4-C5-O6-H15 -173°; C4-C5-C7-F8 176° | 1.09 |
| 4 | C1-C2-C4-C5 -179°; C2-C4-C5-O6 -167°; C4-C5-O6-H15 -73°; C4-C5-C7-F8 62° | 1.13 |
| 5 | C1-C2-C4-C5 -175°; C2-C4-C5-O6 -62°; C4-C5-O6-H15 66°; C4-C5-C7-F8 -169°; hydrogen bond O6-H···O3 2.11 Å | 1.20 |

### CC(=O)C[C@H](O)C[SiH3]

| conformer | shape | ΔE (kcal/mol) |
| --- | --- | --- |
| 1 | C1-C2-C4-C5 -169°; C2-C4-C5-O6 -62°; C4-C5-O6-H15 62°; C4-C5-C7-Si8 172°; hydrogen bond O6-H···O3 2.06 Å | 0.00 |
| 2 | C1-C2-C4-C5 -168°; C2-C4-C5-O6 -61°; C4-C5-O6-H15 60°; C4-C5-C7-Si8 78°; hydrogen bond O6-H···O3 2.04 Å | 0.62 |
| 3 | C1-C2-C4-C5 -175°; C2-C4-C5-O6 -60°; C4-C5-O6-H15 63°; C4-C5-C7-Si8 -66°; hydrogen bond O6-H···O3 2.07 Å | 0.70 |
| 4 | C1-C2-C4-C5 161°; C2-C4-C5-O6 64°; C4-C5-O6-H15 -60°; C4-C5-C7-Si8 -57°; hydrogen bond O6-H···O3 2.09 Å | 1.35 |
| 5 | C1-C2-C4-C5 160°; C2-C4-C5-O6 55°; C4-C5-O6-H15 -51°; C4-C5-C7-Si8 61°; hydrogen bond O6-H···O3 1.96 Å | 2.92 |

### CC(=O)C[C@H](O)Cc1ccc(Cl)cc1

| conformer | shape | ΔE (kcal/mol) |
| --- | --- | --- |
| 1 | C1-C2-C4-C5 -173°; C2-C4-C5-O6 -62°; C4-C5-O6-H21 62°; C4-C5-C7-C8 -62°; C5-C7-C8-C9 105°; hydrogen bond O6-H···O3 2.07 Å | 0.00 |
| 2 | C1-C2-C4-C5 -169°; C2-C4-C5-O6 -62°; C4-C5-O6-H21 60°; C4-C5-C7-C8 53°; C5-C7-C8-C9 -106°; hydrogen bond O6-H···O3 2.04 Å | 0.14 |
| 3 | C1-C2-C4-C5 -168°; C2-C4-C5-O6 -61°; C4-C5-O6-H21 59°; C4-C5-C7-C8 56°; C5-C7-C8-C9 75°; hydrogen bond O6-H···O3 2.03 Å | 0.17 |
| 4 | C1-C2-C4-C5 161°; C2-C4-C5-O6 64°; C4-C5-O6-H21 -59°; C4-C5-C7-C8 -53°; C5-C7-C8-C9 -73°; hydrogen bond O6-H···O3 2.10 Å | 0.45 |
| 5 | C1-C2-C4-C5 -172°; C2-C4-C5-O6 -61°; C4-C5-O6-H21 63°; C4-C5-C7-C8 -172°; C5-C7-C8-C9 -78°; hydrogen bond O6-H···O3 2.06 Å | 0.62 |